**Computed conformers (isolated molecules, atoms numbered as in the SMILES, hydrogens last, from a machine-learned potential, ±0.1 kcal/mol)**

**C=CC(=C)/C=C/CC#N**

conformer	shape	relative energy (kcal/mol)
1	C1-C2-C3-C4 -175°; C2-C3-C5-C6 -138°; C5-C6-C7-C8 -2°	0.00
2	C1-C2-C3-C4 -45°; C2-C3-C5-C6 -8°; C5-C6-C7-C8 0°	0.14
3	C1-C2-C3-C4 175°; C2-C3-C5-C6 139°; C5-C6-C7-C8 -120°	0.79
4	C1-C2-C3-C4 -45°; C2-C3-C5-C6 -9°; C5-C6-C7-C8 -125°	0.83
5	C1-C2-C3-C4 -173°; C2-C3-C5-C6 -137°; C5-C6-C7-C8 -124°	0.85

**C=CC(=C)/C=C/CN**

conformer	shape	relative energy (kcal/mol)
1	C1-C2-C3-C4 -174°; C2-C3-C5-C6 -140°; C5-C6-C7-N8 -126°; C6-C7-N8-H18 66°	0.00
2	C1-C2-C3-C4 44°; C2-C3-C5-C6 8°; C5-C6-C7-N8 126°; C6-C7-N8-H18 175°	0.05
3	C1-C2-C3-C4 174°; C2-C3-C5-C6 139°; C5-C6-C7-N8 -120°; C6-C7-N8-H18 -176°	0.06
4	C1-C2-C3-C4 -44°; C2-C3-C5-C6 -7°; C5-C6-C7-N8 117°; C6-C7-N8-H18 -53°	0.09
5	C1-C2-C3-C4 175°; C2-C3-C5-C6 138°; C5-C6-C7-N8 -5°; C6-C7-N8-H18 177°	0.10

**C=CC(=C)/C=C\CN**

conformer	shape	relative energy (kcal/mol)
1	C1-C2-C3-C4 -174°; C2-C3-C5-C6 -124°; C5-C6-C7-N8 -116°; C6-C7-N8-H18 -178°	0.00
2	C1-C2-C3-C4 -173°; C2-C3-C5-C6 -137°; C5-C6-C7-N8 -96°; C6-C7-N8-H18 -54°	0.08
3	C1-C2-C3-C4 179°; C2-C3-C5-C6 -78°; C5-C6-C7-N8 123°; C6-C7-N8-H18 -69°	0.48
4	C1-C2-C3-C4 180°; C2-C3-C5-C6 67°; C5-C6-C7-N8 -123°; C6-C7-N8-H18 -62°	1.51
5	C1-C2-C3-C4 178°; C2-C3-C5-C6 92°; C5-C6-C7-N8 -5°; C6-C7-N8-H18 -57°	1.90